**Computed geometry (gas phase, Å, at the energy minimum)**

C=C(C)c1cccnc1C, C9H11N:

Rotational constants (GHz): 2.227, 1.113, 0.880

21
C=C(C)c1cccnc1C
H 1.0177 -2.1227 0.8278
C 0.3915 0.6910 -0.9435
H -1.1358 0.6361 3.1082
H 2.7563 -0.5903 -2.7763
H -0.1399 2.6149 -0.1642
H -2.5236 -0.2685 0.0009
N 1.2734 0.5578 -1.9397
H 2.6702 -2.3681 -1.0408
H -0.3318 2.4328 -1.9147
C -0.7335 -0.0943 1.1729
C 0.2666 -0.2594 0.0836
C -0.4492 1.9342 -0.9575
C 1.0933 -1.3761 0.0482
C 2.0587 -0.5226 -1.9515
H -2.7718 -0.4715 1.7437
C -2.0939 -0.6754 0.9174
H -1.5019 1.7085 -0.7919
C -0.4121 0.5210 2.3126
C 2.0105 -1.5148 -0.9849
H 0.5789 0.9228 2.4709
H -2.0237 -1.7555 0.7786

C#C/C=C/C=N/c1ccc(C)cc1, C12H11N:

Rotational constants (GHz): 4.147, 0.249, 0.238

24
C#C/C=C/C=N/c1ccc(C)cc1
C 1.7175 -2.1329 -3.1206
C 1.9731 -3.6301 -5.2659
C -1.5814 -0.1604 1.3310
H 1.4092 -0.6237 -0.9555
H 2.6321 -1.7209 -2.7097
H -2.2158 -1.0310 1.2427
H -0.9353 2.1288 4.6738
C 0.4663 -1.0124 -1.3535
C 0.0317 2.0851 1.5057
H 0.6485 2.9732 1.5563
H -1.8790 3.2695 3.7260
C 0.1182 1.2579 0.3908
C 1.8425 -2.9448 -4.2797
C -1.6448 0.6609 2.4453
H -0.1247 3.4131 3.7767
C 0.5410 -1.8561 -2.5288
C -0.8409 1.7986 2.5522
H -0.3889 -2.2497 -2.9158
C -0.9480 2.7023 3.7477
H 2.0765 -4.2338 -6.1327
H 0.7811 1.5172 -0.4236
C -0.6800 0.1174 0.3019
H -2.3377 0.4238 3.2426
N -0.6609 -0.7521 -0.8069